# Bond dissociation enthalpies (computed, gas phase, 298.15 K, ±2 kJ/mol)

## CCN1CCOC(S(C)(=O)=O)C1

| bond | radicals formed | bond dissociation enthalpy (kJ/mol) |
| --- | --- | --- |
| C-C | methyl radical ([CH3]) + [CH2]N1CCOC(S(C)(=O)=O)C1 | 347.0 |
| C-N | ethyl radical ([CH2]C) + CS(=O)(=O)C1C[N]CCO1 | 339.7 |
| C-S | CCN1C[CH]OCC1 + C[S](=O)=O | 282.9 |
| C-S | CCN1CCOC([S](=O)=O)C1 + methyl radical ([CH3]) | 287.8 |
| C-H | [CH2]CN1CCOC(S(C)(=O)=O)C1 + hydrogen atom ([H]) | 423.6 |
| C-H | C[CH]N1CCOC(S(C)(=O)=O)C1 + hydrogen atom ([H]) | 390.1 |
| C-H | CCN1[CH]COC(S(C)(=O)=O)C1 + hydrogen atom ([H]) | 391.3 |
| C-H | CCN1C[CH]OC(S(C)(=O)=O)C1 + hydrogen atom ([H]) | 407.3 |
| C-H | CCN1CCO[C](S(C)(=O)=O)C1 + hydrogen atom ([H]) | 397.5 |
| C-H | [CH2]S(=O)(=O)C1CN(CC)CCO1 + hydrogen atom ([H]) | 438.4 |
| C-H | CCN1[CH]C(S(C)(=O)=O)OCC1 + hydrogen atom ([H]) | 374.9 |

## CC(C)(C)C1CN(C(=O)O)CCO1

| bond | radicals formed | bond dissociation enthalpy (kJ/mol) |
| --- | --- | --- |
| C-C | methyl radical ([CH3]) + C[C](C)C1CN(C(=O)O)CCO1 | 365.3 |
| C-C | tert-butyl radical (C[C](C)C) + O=C(O)N1C[CH]OCC1 | 358.8 |
| C-N | CC(C)(C)C1C[N]CCO1 + O=[C]O | 404.6 |
| C-O | CC(C)(C)C1CN([C]=O)CCO1 + hydroxyl radical ([OH]) | 451.6 |
| C-H | [CH2]C(C)(C)C1CN(C(=O)O)CCO1 + hydrogen atom ([H]) | 426.8 |
| C-H | CC(C)(C)[C]1CN(C(=O)O)CCO1 + hydrogen atom ([H]) | 402.4 |
| C-H | CC(C)(C)C1[CH]N(C(=O)O)CCO1 + hydrogen atom ([H]) | 392.9 |
| O-H | CC(C)(C)C1CN(C([O])=O)CCO1 + hydrogen atom ([H]) | 452.7 |
| C-H | CC(C)(C)C1CN(C(=O)O)[CH]CO1 + hydrogen atom ([H]) | 395.4 |
| C-H | CC(C)(C)C1CN(C(=O)O)C[CH]O1 + hydrogen atom ([H]) | 407.0 |